# Bond strengths (computed, isolated molecules, 298.15 K, from a machine-learned potential, ±0.02 eV)

## N#CCC=Cc1cccc(C(F)(F)F)c1

{"bond": "C-C", "radicals_formed": "[C]#N + [CH2]C=Cc1cccc(C(F)(F)F)c1", "bond_dissociation_enthalpy_ev": 4.385}
{"bond": "C-C", "radicals_formed": "[CH2]C#N + [CH]=Cc1cccc(C(F)(F)F)c1", "bond_dissociation_enthalpy_ev": 4.071}
{"bond": "C-C", "radicals_formed": "[CH]=CCC#N + FC(F)(F)c1c[c]ccc1", "bond_dissociation_enthalpy_ev": 5.120}
{"bond": "C-C", "radicals_formed": "N#CCC=Cc1c[c]ccc1 + F[C](F)F", "bond_dissociation_enthalpy_ev": 4.785}
{"bond": "C-F", "radicals_formed": "N#CCC=Cc1cccc([C](F)F)c1 + [F]", "bond_dissociation_enthalpy_ev": 5.179}
{"bond": "C-H", "radicals_formed": "N#C[CH]C=Cc1cccc(C(F)(F)F)c1 + [H]", "bond_dissociation_enthalpy_ev": 3.372}
{"bond": "C-H", "radicals_formed": "N#CC[C]=Cc1cccc(C(F)(F)F)c1 + [H]", "bond_dissociation_enthalpy_ev": 4.780}
{"bond": "C-H", "radicals_formed": "N#CCC=[C]c1cccc(C(F)(F)F)c1 + [H]", "bond_dissociation_enthalpy_ev": 4.583}
{"bond": "C-H", "radicals_formed": "N#CCC=Cc1[c]ccc(C(F)(F)F)c1 + [H]", "bond_dissociation_enthalpy_ev": 4.879}
{"bond": "C-H", "radicals_formed": "N#CCC=Cc1c[c]cc(C(F)(F)F)c1 + [H]", "bond_dissociation_enthalpy_ev": 4.921}
{"bond": "C-H", "radicals_formed": "N#CCC=Cc1cc[c]c(C(F)(F)F)c1 + [H]", "bond_dissociation_enthalpy_ev": 4.969}
{"bond": "C-H", "radicals_formed": "N#CCC=Cc1[c]c(C(F)(F)F)ccc1 + [H]", "bond_dissociation_enthalpy_ev": 4.911}

## O=C(O)c1nnc(F)s1

{"bond": "C-O", "radicals_formed": "O=[C]c1nnc(F)s1 + [OH]", "bond_dissociation_enthalpy_ev": 4.781}
{"bond": "C-C", "radicals_formed": "O=[C]O + Fc1nn[c]s1", "bond_dissociation_enthalpy_ev": 4.520}
{"bond": "C-F", "radicals_formed": "O=C(O)c1nn[c]s1 + [F]", "bond_dissociation_enthalpy_ev": 5.364}
{"bond": "O-H", "radicals_formed": "[O]C(=O)c1nnc(F)s1 + [H]", "bond_dissociation_enthalpy_ev": 4.935}